**Electron affinities of radicals, calculated (gas phase, 298.15 K, machine-learned potential, ±2 kJ/mol)**

radical                       anion                          electron affinity (kJ/mol)
[CH2]C(=O)ON1CC(OC)CC1=O      [CH2-]C(=O)ON1CC(OC)CC1=O      226
COC1[CH]C(=O)N(OC(C)=O)C1     COC1[CH-]C(=O)N(OC(C)=O)C1     248
[CH2]S(=O)(=O)N1CC(OC)CC1=O   [CH2-]S(=O)(=O)N1CC(OC)CC1=O   250
COC1[CH]C(=O)N(S(C)(=O)=O)C1  COC1[CH-]C(=O)N(S(C)(=O)=O)C1  259